Calculated positions (Å), displacements from the relaxed shape (Å), forces (kcal/mol/Å, ±0.2) and work on the way back, half of force times distance (kcal/mol), distorted molecules. Atoms in the order of the SMILES, hydrogens last

C=C(C)[C@@H](C)OO

atom	x (Å)	y (Å)	z (Å)	dx (Å)	dy (Å)	dz (Å)	Fx (kcal/mol/Å)	Fy (kcal/mol/Å)	Fz (kcal/mol/Å)	work (kcal/mol)
C1	0.399	1.785	-0.595	-0.048	0.011	0.096	65.1	8.0	-129.6	7.7
C2	0.081	0.709	0.025	0.000	0.000	0.000	-26.8	-45.9	52.1	0.0
C3	-0.601	0.825	1.357	0.000	0.000	0.000	-3.6	-7.0	5.9	0.0
C4	0.303	-0.680	-0.517	0.000	0.000	0.000	1.0	1.8	-3.7	0.0
C5	0.953	-1.628	0.470	0.000	0.000	0.000	-0.7	0.7	0.5	0.0
O6	-0.953	-1.294	-0.830	0.000	0.000	0.000	0.5	1.1	0.1	0.0
O7	-1.475	-0.639	-2.008	0.000	0.000	0.000	0.2	0.2	0.6	0.0
H8	0.284	2.781	-0.330	0.000	0.000	0.000	-10.3	34.0	21.5	0.0
H9	0.930	1.659	-1.652	0.000	0.000	0.000	-25.6	7.8	51.2	0.0
H10	-1.505	0.215	1.381	0.000	0.000	0.000	-0.4	0.0	1.0	0.0
H11	0.045	0.474	2.160	0.000	0.000	0.000	-0.2	-0.3	0.9	0.0
H12	-0.871	1.859	1.564	0.000	0.000	0.000	0.3	-0.8	-0.2	0.0
H13	0.887	-0.623	-1.438	0.000	0.000	0.000	0.0	0.4	0.0	0.0
H14	1.903	-1.217	0.804	0.000	0.000	0.000	0.5	0.2	0.2	0.0
H15	0.314	-1.779	1.338	0.000	0.000	0.000	0.1	0.1	-0.1	0.0
H16	1.128	-2.592	-0.001	0.000	0.000	0.000	0.0	0.1	-0.2	0.0
H17	-1.869	0.158	-1.629	0.000	0.000	0.000	0.0	-0.3	-0.1	0.0

Sum of the work: 7.7 kcal/mol. Energy above the relaxed shape: 8.2 kcal/mol

O=C(O)c1ccc(-c2ccc(F)cc2)cc1

atom	x (Å)	y (Å)	z (Å)	dx (Å)	dy (Å)	dz (Å)	Fx (kcal/mol/Å)	Fy (kcal/mol/Å)	Fz (kcal/mol/Å)	work (kcal/mol)
O1	-1.115	2.686	4.073	0.060	0.014	-0.077	-17.5	21.2	33.5	1.7
C2	-1.794	2.015	3.351	-0.009	0.036	-0.024	-40.2	13.3	38.9	0.0
O3	-3.155	1.740	3.476	-0.044	-0.017	-0.023	43.4	7.7	-7.5	0.9
C4	-1.248	1.392	2.276	-0.060	0.102	0.068	69.2	-109.5	-163.8	13.2
C5	0.172	1.474	1.966	-0.004	0.019	-0.009	-27.5	28.5	50.3	-0.1
C6	0.772	0.848	0.883	-0.005	0.020	-0.014	17.9	10.9	32.6	0.2
C7	0.056	0.026	0.085	0.027	-0.001	0.058	-37.1	-30.1	-65.5	2.4
C8	0.661	-0.632	-1.198	-0.011	0.009	-0.074	-76.9	18.3	142.7	4.8
C9	1.620	-0.036	-1.800	-0.048	-0.041	0.060	142.5	76.3	-132.3	9.0
C10	2.288	-0.674	-3.001	0.012	-0.060	-0.057	38.9	116.0	48.2	4.6
C11	1.907	-1.891	-3.321	0.032	0.002	-0.038	-36.3	-50.3	10.2	0.8
F12	2.523	-2.532	-4.307	0.065	-0.032	0.022	0.0	-11.8	-12.0	-0.1
C13	0.870	-2.554	-2.586	-0.025	0.015	-0.006	24.9	43.5	12.7	0.0
C14	0.322	-1.908	-1.474	0.026	0.025	0.027	-59.8	-106.4	-26.6	2.5
C15	-1.337	-0.130	0.305	0.002	-0.001	0.036	-18.1	-9.1	-8.9	0.2
C16	-2.012	0.496	1.354	-0.066	0.002	0.004	141.1	49.1	16.6	4.6
H17	-3.338	2.259	4.235	0.047	0.009	-0.046	-23.9	16.9	32.3	1.2
H18	0.800	2.067	2.695	0.052	-0.003	0.040	-18.5	-15.8	-24.5	0.9
H19	1.845	0.913	0.778	0.004	-0.027	0.040	0.7	4.2	-2.8	0.1
H20	2.008	1.024	-1.599	0.050	0.011	-0.002	-20.7	-40.4	0.6	0.7
H21	3.184	-0.095	-3.537	0.144	0.025	-0.012	-52.3	-35.0	28.0	4.4
H22	0.621	-3.527	-2.856	0.001	0.044	0.016	-10.6	-33.5	-7.1	0.8
H23	-0.514	-2.499	-0.880	-0.058	-0.041	0.048	45.0	34.3	-27.2	2.7
H24	-1.930	-0.747	-0.425	0.005	-0.023	-0.017	16.3	15.4	21.2	0.3
H25	-2.979	0.425	1.528	0.025	0.051	0.003	-100.5	-13.8	10.4	1.6

Sum of the work: 57.4 kcal/mol. Energy above the relaxed shape: 57.2 kcal/mol

CC[C@H]1CC[C@@H]([S@@](C)=O)CC1

atom	x (Å)	y (Å)	z (Å)	dx (Å)	dy (Å)	dz (Å)	Fx (kcal/mol/Å)	Fy (kcal/mol/Å)	Fz (kcal/mol/Å)	work (kcal/mol)
C1	3.258	0.624	-1.562	0.044	-0.028	-0.070	-64.1	47.5	106.3	5.8
C2	2.316	-0.451	-0.949	0.000	0.000	0.000	12.1	-0.7	-15.0	0.0
C3	1.575	-0.060	0.327	0.000	0.000	0.000	3.4	5.1	-2.8	0.0
C4	0.712	1.196	0.116	0.000	0.000	0.000	0.7	-0.1	0.1	0.0
C5	-0.442	1.242	1.110	0.000	0.000	0.000	0.0	0.5	-0.4	0.0
C6	-1.424	0.099	0.835	0.000	0.000	0.000	-0.1	-0.6	0.4	0.0
S7	-2.624	0.691	-0.397	0.000	0.000	0.000	-0.4	0.3	0.4	0.0
C8	-3.734	-0.719	-0.305	0.000	0.000	0.000	0.4	-0.3	-0.4	0.0
O9	-3.354	1.830	0.213	0.000	0.000	0.000	0.3	-0.3	-0.3	0.0
C10	-0.713	-1.156	0.309	0.000	0.000	0.000	-0.2	0.6	0.1	0.0
C11	0.713	-1.225	0.847	0.000	0.000	0.000	0.7	-0.4	-0.5	0.0
H12	3.938	0.965	-0.738	0.000	0.000	0.000	-4.7	-7.7	-19.5	0.0
H13	3.767	0.312	-2.367	0.000	0.000	0.000	41.1	-26.2	-65.3	0.0
H14	2.639	1.528	-1.785	0.000	0.000	0.000	13.5	-15.3	-4.7	0.0
H15	1.583	-0.737	-1.711	0.000	0.000	0.000	-1.2	-1.3	0.6	0.0
H16	2.917	-1.341	-0.748	0.000	0.000	0.000	-1.5	-1.4	0.8	0.0
H17	2.325	0.169	1.090	0.000	0.000	0.000	0.2	0.2	0.6	0.0
H18	0.305	1.193	-0.901	0.000	0.000	0.000	-0.1	0.0	-0.1	0.0
H19	1.323	2.094	0.198	0.000	0.000	0.000	-0.1	-0.1	0.1	0.0
H20	-0.975	2.193	1.072	0.000	0.000	0.000	0.0	-0.1	0.1	0.0
H21	-0.056	1.140	2.126	0.000	0.000	0.000	-0.1	0.0	0.1	0.0
H22	-2.015	-0.114	1.728	0.000	0.000	0.000	0.1	0.1	-0.3	0.0
H23	-4.067	-0.832	0.725	0.000	0.000	0.000	0.0	0.0	0.3	0.0
H24	-4.580	-0.486	-0.946	0.000	0.000	0.000	-0.1	0.1	-0.1	0.0
H25	-3.234	-1.617	-0.662	0.000	0.000	0.000	-0.2	0.3	0.1	0.0
H26	-0.683	-1.130	-0.786	0.000	0.000	0.000	0.2	-0.1	-0.3	0.0
H27	-1.271	-2.049	0.586	0.000	0.000	0.000	0.0	-0.3	0.2	0.0
H28	1.172	-2.175	0.568	0.000	0.000	0.000	0.0	0.0	0.0	0.0
H29	0.674	-1.208	1.938	0.000	0.000	0.000	0.2	0.3	-0.5	0.0

Sum of the work: 5.8 kcal/mol. Energy above the relaxed shape: 5.4 kcal/mol

O=C(O)CC1COOC1

atom	x (Å)	y (Å)	z (Å)	dx (Å)	dy (Å)	dz (Å)	Fx (kcal/mol/Å)	Fy (kcal/mol/Å)	Fz (kcal/mol/Å)	work (kcal/mol)
O1	1.254	-2.073	-0.242	0.005	0.030	-0.005	33.1	-8.8	-6.8	0.0
C2	0.088	-2.008	-0.052	0.022	-0.008	-0.012	-44.9	11.3	13.7	0.6
O3	-0.711	-3.070	0.232	0.009	-0.011	-0.005	0.0	9.3	-2.3	0.0
C4	-0.721	-0.715	-0.036	-0.005	0.002	0.024	-0.3	-6.4	-40.2	0.5
C5	0.160	0.487	-0.455	0.017	0.014	-0.009	-7.1	-30.0	-12.1	0.2
C6	1.168	0.844	0.634	-0.005	-0.018	0.012	16.2	26.3	-26.6	0.4
O7	0.595	1.968	1.265	-0.014	-0.025	-0.009	-5.4	16.1	7.6	0.2
O8	0.108	2.760	0.121	0.013	0.009	-0.021	-1.8	-16.6	5.9	0.1
C9	-0.675	1.757	-0.536	0.003	-0.011	-0.007	-0.9	15.7	-1.1	0.1
H10	-0.172	-3.862	0.260	-0.029	-0.029	0.019	6.5	-3.6	-1.1	0.1
H11	-1.165	-0.595	0.943	-0.015	-0.023	0.011	-0.8	3.8	6.3	0.0
H12	-1.572	-0.848	-0.764	-0.016	0.000	-0.021	17.2	2.4	17.3	0.3
H13	0.656	0.273	-1.445	0.007	0.007	-0.058	-10.0	2.7	26.7	0.8
H14	2.131	1.158	0.183	-0.001	0.034	0.006	-8.3	-9.2	6.6	0.1
H15	1.316	0.117	1.405	0.002	0.012	0.016	1.0	-11.6	6.7	0.0
H16	-1.649	1.660	-0.039	-0.003	0.005	-0.007	5.1	-1.1	-0.1	0.0
H17	-0.825	2.117	-1.552	-0.005	-0.016	-0.009	0.2	-0.4	-0.6	0.0

Sum of the work: 3.6 kcal/mol. Energy above the relaxed shape: 3.6 kcal/mol